Conformers of C=C[C@H](C)OC(=O)Cc1ccc(C)cc1 (calculated, gas phase, atoms numbered as in the SMILES, hydrogens last, ±0.1 kcal/mol)

{"conformer": "1", "shape": "C1-C2-C3-C4 -126°; C2-C3-O5-C6 -81°; C3-O5-C6-O7 -6°; O5-C6-C8-C9 -79°; C6-C8-C9-C10 -77°", "relative_energy_kcal_per_mol": 0.00}
{"conformer": "2", "shape": "C1-C2-C3-C4 -115°; C2-C3-O5-C6 -159°; C3-O5-C6-O7 5°; O5-C6-C8-C9 82°; C6-C8-C9-C10 78°", "relative_energy_kcal_per_mol": 0.05}
{"conformer": "3", "shape": "C1-C2-C3-C4 -9°; C2-C3-O5-C6 -154°; C3-O5-C6-O7 4°; O5-C6-C8-C9 84°; C6-C8-C9-C10 85°", "relative_energy_kcal_per_mol": 0.37}
{"conformer": "4", "shape": "C1-C2-C3-C4 -116°; C2-C3-O5-C6 -154°; C3-O5-C6-O7 -2°; O5-C6-C8-C9 -85°; C6-C8-C9-C10 -78°", "relative_energy_kcal_per_mol": 0.37}
{"conformer": "5", "shape": "C1-C2-C3-C4 -117°; C2-C3-O5-C6 -155°; C3-O5-C6-O7 -3°; O5-C6-C8-C9 -85°; C6-C8-C9-C10 82°", "relative_energy_kcal_per_mol": 0.38}